Computed bond dissociation enthalpies (gas phase, 298.15 K, ±0.5 kcal/mol):

CC(C)(C)C1CC(=O)N(F)C1

bond: radicals formed; bond dissociation enthalpy (kcal/mol)
F-N: CC(C)(C)C1C[N]C(=O)C1 + [F]; 70.6
C-C: C[C](C)C + O=C1C[CH]CN1F; 85.4
C-C: [CH3] + C[C](C)C1CC(=O)N(F)C1; 87.0
C-H: CC(C)(C)C1[CH]C(=O)N(F)C1 + [H]; 94.1
C-H: CC(C)(C)C1[CH]N(F)C(=O)C1 + [H]; 94.6
C-H: CC(C)(C)[C]1CC(=O)N(F)C1 + [H]; 96.8
C-H: [CH2]C(C)(C)C1CC(=O)N(F)C1 + [H]; 101.5

CC(C)(C)C1CC(=O)N(O)C1

N-O: CC(C)(C)C1C[N]C(=O)C1 + [OH]; 69.9
O-H: CC(C)(C)C1CC(=O)N([O])C1 + [H]; 79.8
C-C: C[C](C)C + O=C1C[CH]CN1O; 85.0
C-C: [CH3] + C[C](C)C1CC(=O)N(O)C1; 86.9
C-H: CC(C)(C)C1[CH]N(O)C(=O)C1 + [H]; 92.5
C-H: CC(C)(C)C1[CH]C(=O)N(O)C1 + [H]; 93.9
C-H: CC(C)(C)[C]1CC(=O)N(O)C1 + [H]; 96.7
C-H: [CH2]C(C)(C)C1CC(=O)N(O)C1 + [H]; 101.7

CC(C)(C)C1CC(=O)N(S(C)(=O)=O)C1

N-S: CC(C)(C)C1C[N]C(=O)C1 + C[S](=O)=O; 77.7
C-S: CC(C)(C)C1CC(=O)N([S](=O)=O)C1 + [CH3]; 77.8
C-C: C[C](C)C + CS(=O)(=O)N1C[CH]CC1=O; 84.8
C-C: [CH3] + C[C](C)C1CC(=O)N(S(C)(=O)=O)C1; 86.9
C-H: CC(C)(C)C1[CH]C(=O)N(S(C)(=O)=O)C1 + [H]; 94.2
C-H: CC(C)(C)C1[CH]N(S(C)(=O)=O)C(=O)C1 + [H]; 94.9
C-H: CC(C)(C)[C]1CC(=O)N(S(C)(=O)=O)C1 + [H]; 96.2
C-H: [CH2]C(C)(C)C1CC(=O)N(S(C)(=O)=O)C1 + [H]; 101.6
C-H: [CH2]S(=O)(=O)N1CC(C(C)(C)C)CC1=O + [H]; 104.6

CC(C)(C)C1CC(=O)N(S)C1

N-S: CC(C)(C)C1C[N]C(=O)C1 + [SH]; 71.1
S-H: CC(C)(C)C1CC(=O)N([S])C1 + [H]; 74.6
C-C: C[C](C)C + O=C1C[CH]CN1S; 84.4
C-C: [CH3] + C[C](C)C1CC(=O)N(S)C1; 86.8
C-H: CC(C)(C)C1[CH]N(S)C(=O)C1 + [H]; 93.8
C-H: CC(C)(C)C1[CH]C(=O)N(S)C1 + [H]; 94.5
C-H: CC(C)(C)[C]1CC(=O)N(S)C1 + [H]; 96.0
C-H: [CH2]C(C)(C)C1CC(=O)N(S)C1 + [H]; 101.8